Calculated tautomers (isolated molecules, 298.15 K, ±0.016 to 0.04 eV)

{"tautomer_a": "OC(Cl)=CC(F)(F)F", "tautomer_b": "O=C(Cl)CC(F)(F)F", "delta_h_a_to_b_ev": -0.745, "delta_g_a_to_b_ev": -0.760, "b_at_equilibrium": ">99"}
{"tautomer_a": "COC(O)=C1C=c2cccc(C)c2=N1", "tautomer_b": "COC(=O)c1cc2cccc(C)c2[nH]1", "delta_h_a_to_b_ev": -1.387, "delta_g_a_to_b_ev": -1.401, "b_at_equilibrium": ">99"}
{"tautomer_a": "COC(=O)C1C=c2cccc(C)c2=N1", "tautomer_b": "COC(=O)c1cc2cccc(C)c2[nH]1", "delta_h_a_to_b_ev": -1.469, "delta_g_a_to_b_ev": -1.462, "b_at_equilibrium": ">99"}
{"tautomer_a": "O=S(=O)(c1nn[nH]n1)N(COC1CCCCN1)c1nn[nH]n1", "tautomer_b": "O=S(=O)(c1nnn[nH]1)N(COC1CCCCN1)c1nnn[nH]1", "delta_h_a_to_b_ev": -0.412, "delta_g_a_to_b_ev": -0.402, "b_at_equilibrium": ">99"}
{"tautomer_a": "O=S(=O)(c1nn[nH]n1)N(COC1CCCCN1)c1nnn[nH]1", "tautomer_b": "O=S(=O)(c1nnn[nH]1)N(COC1CCCCN1)c1nnn[nH]1", "delta_h_a_to_b_ev": -0.125, "delta_g_a_to_b_ev": -0.114, "b_at_equilibrium": 99}